**Computed conformers of CN(CCO[C@H]1CN[C@@H]1N(C)C)c1cccnn1 (isolated molecules, atoms numbered as in the SMILES, hydrogens last, ±0.1 kcal/mol)**

| conformer | shape | ΔE (kcal/mol) |
| --- | --- | --- |
| 1 | C1-N2-C3-C4 89°; N2-C3-C4-O5 -59°; C3-C4-O5-C6 152°; C4-O5-C6-C7 -170°; N8-C9-N10-C11 -42° | 0.00 |
| 2 | C1-N2-C3-C4 -95°; N2-C3-C4-O5 58°; C3-C4-O5-C6 -99°; C4-O5-C6-C7 -176°; N8-C9-N10-C11 169° | 0.96 |
| 3 | C1-N2-C3-C4 -87°; N2-C3-C4-O5 60°; C3-C4-O5-C6 -167°; C4-O5-C6-C7 73°; N8-C9-N10-C11 -175° | 1.38 |
| 4 | C1-N2-C3-C4 -89°; N2-C3-C4-O5 63°; C3-C4-O5-C6 -162°; C4-O5-C6-C7 77°; N8-C9-N10-C11 -46° | 2.57 |
| 5 | C1-N2-C3-C4 -62°; N2-C3-C4-O5 -55°; C3-C4-O5-C6 -81°; C4-O5-C6-C7 -178°; N8-C9-N10-C11 78° | 3.12 |